Geometry, computed (isolated molecules, Å, at the energy minimum)

14
C6H3N3O2
H -0.710 -1.674 2.351
C 0.662 0.254 -0.515
O 0.735 1.697 -2.389
N 1.448 -0.507 0.236
H 2.890 0.150 -1.012
H -1.296 1.032 -0.955
O 2.651 0.762 -1.729
N 0.946 -1.193 1.259
C -0.708 0.398 -0.310
C -1.233 -0.312 0.750
C -0.353 -1.099 1.509
C -2.626 -0.262 1.084
N -3.748 -0.231 1.364
C 1.342 0.982 -1.642

Structure: N#Cc1cnnc(C(=O)O)c1

30
C12H11N7
H 3.839 -1.177 0.471
N -3.944 0.208 -2.830
C -3.400 1.411 -2.677
C 1.735 -1.673 0.235
H 3.095 2.618 3.279
C -1.729 2.901 -1.657
C 2.608 0.346 1.319
C -2.309 1.592 -1.829
H 1.828 -2.312 -0.644
H -3.845 2.226 -3.227
N -1.292 3.967 -1.554
N -1.777 0.583 -1.158
N 1.438 1.542 2.782
H 1.784 -2.324 1.113
H 2.990 -0.185 -0.702
N 2.717 1.880 2.714
C 2.894 -0.673 0.271
H -0.098 -0.945 2.334
C 0.372 -0.965 0.218
N 3.472 1.205 1.859
C 0.124 -0.222 1.545
H -0.741 0.432 1.447
C -1.873 -1.808 -0.694
H 0.375 -0.220 -0.578
C -2.361 -0.608 -1.370
H -2.542 -2.652 -0.789
C 1.347 0.555 1.891
H -0.559 -2.935 0.425
N -3.424 -0.814 -2.173
C -0.723 -1.957 -0.019

Structure: N#Cc1cnnc(/C=C\[C@@H]2CCc3n[nH]nc3C2)n1

20
C6H3N7O2S2
C -1.631 -1.965 1.591
O 3.200 1.689 -0.518
S 0.974 3.853 -1.020
H -2.501 -2.492 1.953
H 1.955 0.670 1.452
N -1.026 -1.175 2.463
C 0.499 -0.597 0.840
C -1.180 -2.128 0.273
N -0.682 4.079 -1.092
C -0.063 -1.430 -0.130
C -1.867 -3.014 -0.620
N 1.655 0.177 0.618
O 1.839 0.074 -1.846
N -0.542 1.861 -0.913
H 0.350 -1.512 -1.122
N -2.431 -3.737 -1.326
N -1.316 2.969 -1.020
N 0.041 -0.478 2.079
S 2.002 0.969 -0.761
C 0.724 2.187 -0.902

Structure: N#Cc1cnnc(NS(=O)(=O)c2nnns2)c1